Conformers (computed, isolated molecules, atoms numbered as in the SMILES, hydrogens last, ±0.4 kJ/mol):

Nc1ccc(COC(=S)CC(F)F)cc1:

conformer	shape	energy above the lowest (kJ/mol)
1	H16-N1-C2-C3 -157°; C4-C5-C6-O7 95°; C5-C6-O7-C8 179°; C6-O7-C8-S9 1°; O7-C8-C10-C11 116°	0.0
2	H16-N1-C2-C3 157°; C4-C5-C6-O7 105°; C5-C6-O7-C8 -179°; C6-O7-C8-S9 1°; O7-C8-C10-C11 116°	0.3
3	H16-N1-C2-C3 -157°; C4-C5-C6-O7 -87°; C5-C6-O7-C8 178°; C6-O7-C8-S9 2°; O7-C8-C10-C11 48°	1.4
4	H16-N1-C2-C3 -157°; C4-C5-C6-O7 83°; C5-C6-O7-C8 -175°; C6-O7-C8-S9 -2°; O7-C8-C10-C11 -45°	1.4
5	H16-N1-C2-C3 -27°; C4-C5-C6-O7 66°; C5-C6-O7-C8 83°; C6-O7-C8-S9 6°; O7-C8-C10-C11 57°	3.3

CC(=O)CCSCc1ccccc1:

conformer	shape	energy above the lowest (kJ/mol)
1	C1-C2-C4-C5 156°; C2-C4-C5-S6 -71°; C4-C5-S6-C7 103°; C5-S6-C7-C8 59°; S6-C7-C8-C9 -108°	0.0
2	C1-C2-C4-C5 175°; C2-C4-C5-S6 -173°; C4-C5-S6-C7 91°; C5-S6-C7-C8 -56°; S6-C7-C8-C9 -72°	0.6
3	C1-C2-C4-C5 157°; C2-C4-C5-S6 -65°; C4-C5-S6-C7 -89°; C5-S6-C7-C8 62°; S6-C7-C8-C9 -113°	1.4
4	C1-C2-C4-C5 123°; C2-C4-C5-S6 -65°; C4-C5-S6-C7 -69°; C5-S6-C7-C8 -57°; S6-C7-C8-C9 113°	4.4
5	C1-C2-C4-C5 82°; C2-C4-C5-S6 172°; C4-C5-S6-C7 -71°; C5-S6-C7-C8 -59°; S6-C7-C8-C9 103°	5.9

O=S(=O)(N[C@@]1(S[C@@H]2CCCNCC2)CCNCSC1)c1nc[nH]n1:

conformer	shape	energy above the lowest (kJ/mol)
1	O1-S2-N4-C5 40°; S2-N4-C5-S6 -128°; N4-C5-S6-C7 52°; C5-S6-C7-C8 -107°; O1-S2-C20-N21 172°	0.0
2	O1-S2-N4-C5 -34°; S2-N4-C5-S6 71°; N4-C5-S6-C7 45°; C5-S6-C7-C8 -134°; O1-S2-C20-N21 18°	4.3
3	O1-S2-N4-C5 -32°; S2-N4-C5-S6 -170°; N4-C5-S6-C7 -60°; C5-S6-C7-C8 -109°; O1-S2-C20-N21 153°	6.4
4	O1-S2-N4-C5 -25°; S2-N4-C5-S6 -177°; N4-C5-S6-C7 75°; C5-S6-C7-C8 -68°; O1-S2-C20-N21 169°	10.7
5	O1-S2-N4-C5 -179°; S2-N4-C5-S6 -161°; N4-C5-S6-C7 83°; C5-S6-C7-C8 -64°; O1-S2-C20-N21 46°	12.2

O=S(=O)(N[C@@]1(S[C@H]2CCCNCC2)CCNCSC1)c1nc[nH]n1:

conformer	shape	energy above the lowest (kJ/mol)
1	O1-S2-N4-C5 156°; S2-N4-C5-S6 -113°; N4-C5-S6-C7 64°; C5-S6-C7-C8 107°; O1-S2-C20-N21 -77°; hydrogen bond N16-H···N24 2.28 Å	0.0
2	O1-S2-N4-C5 171°; S2-N4-C5-S6 64°; N4-C5-S6-C7 -160°; C5-S6-C7-C8 150°; O1-S2-C20-N21 60°	5.6
3	O1-S2-N4-C5 -161°; S2-N4-C5-S6 -60°; N4-C5-S6-C7 156°; C5-S6-C7-C8 69°; O1-S2-C20-N21 -65°	12.4
4	O1-S2-N4-C5 82°; S2-N4-C5-S6 -168°; N4-C5-S6-C7 63°; C5-S6-C7-C8 103°; O1-S2-C20-N21 154°; hydrogen bond N4-H···N21 2.26 Å; hydrogen bond N16-H···O3 2.29 Å	13.6
5	O1-S2-N4-C5 174°; S2-N4-C5-S6 149°; N4-C5-S6-C7 -41°; C5-S6-C7-C8 171°; O1-S2-C20-N21 -44°	16.7

C=C[C@@]1(CC)CN[C@@H]2SCC[C@@]23CCC[C@H]([Si](C)(C)C)[C@H]13:

conformer	shape	energy above the lowest (kJ/mol)
1	C1-C2-C3-C4 22°; C2-C3-C4-C5 66°; C15-C16-Si17-C18 90°	0.0
2	C1-C2-C3-C4 -147°; C2-C3-C4-C5 62°; C15-C16-Si17-C18 -70°	19.4
3	C1-C2-C3-C4 13°; C2-C3-C4-C5 174°; C15-C16-Si17-C18 33°	21.5
4	C1-C2-C3-C4 123°; C2-C3-C4-C5 -49°; C15-C16-Si17-C18 -151°	21.5
5	C1-C2-C3-C4 -97°; C2-C3-C4-C5 -43°; C15-C16-Si17-C18 -25°	21.8

C=C[C@@]1(CC)CN[C@H]2SCC[C@@]23CCC[C@@H]([Si](C)(C)C)[C@@H]13:

conformer	shape	energy above the lowest (kJ/mol)
1	C1-C2-C3-C4 -127°; C2-C3-C4-C5 61°; C15-C16-Si17-C18 54°; C2 on C3 axial; C4 on C3 equatorial; S9 on C8 equatorial; C11 on C12 equatorial; C13 on C12 axial; C16 on C21 equatorial; C11 on C12 axial; C8 on C12 equatorial; Si17 on C16 equatorial; C3 on C21 axial	0.0
2	C1-C2-C3-C4 -124°; C2-C3-C4-C5 174°; C15-C16-Si17-C18 52°; C2 on C3 axial; C4 on C3 equatorial; S9 on C8 equatorial; C11 on C12 equatorial; C13 on C12 axial; C16 on C21 equatorial; C11 on C12 axial; C8 on C12 equatorial; Si17 on C16 equatorial; C3 on C21 axial	7.8
3	C1-C2-C3-C4 6°; C2-C3-C4-C5 171°; C15-C16-Si17-C18 -64°; C2 on C3 axial; C4 on C3 equatorial; S9 on C8 equatorial; C11 on C12 equatorial; C13 on C12 axial; C16 on C21 equatorial; C11 on C12 axial; C8 on C12 equatorial; Si17 on C16 equatorial; C3 on C21 axial	11.3